# Geometry and vibrations (computed, gas phase, Å, at the energy minimum)

## CS[C@@H]1CN[C@@H]2CCCC[C@@]21F, C9H16FNS

Harmonic vibrations (cm^-1): 50, 87, 116, 148, 167, 171, 203, 244, 274, 312, 341, 379, 442, 466, 515, 573, 614, 636, 711, 737, 769, 809, 844, 872, 900, 937, 951, 978, 982, 992, 1006, 1028, 1062, 1081, 1084, 1100, 1141, 1164, 1184, 1199, 1232, 1243, 1285, 1294, 1306, 1324, 1345, 1357, 1363, 1370, 1385, 1390, 1398, 1420, 1468, 1472, 1475, 1484, 1490, 1499, 1508, 1520, 3017, 3019, 3037, 3041, 3043, 3045, 3047, 3051, 3082, 3088, 3091, 3096, 3098, 3140, 3152, 3544
Zero-point energy: 643 kJ/mol
Entropy at 298.15 K (vibrations below 60 cm^-1 counted as 60): 448.0 J/(mol K)
Rotational constants (GHz): 1.416, 0.628, 0.545

28
CS[C@@H]1CN[C@@H]2CCCC[C@@]21F C9H16FNS
H 0.294 -3.105 0.706
H 0.792 1.662 0.931
H -1.371 -0.246 3.736
C 0.433 0.966 -2.446
H 1.077 -1.524 -1.494
C 0.596 -2.101 0.413
C -0.427 0.063 0.242
C -0.746 -0.762 -1.010
H -0.036 0.522 4.612
H -1.733 -1.208 -0.850
H 0.328 1.559 -3.354
F -1.558 0.795 0.624
H 1.359 0.393 -2.559
C 0.545 1.868 -1.224
C 0.717 1.036 0.041
H -1.678 0.632 -2.314
H 1.673 -2.021 0.568
C -0.766 0.032 -2.304
C -0.448 0.321 3.627
H 1.650 0.468 -0.012
N 0.252 -1.834 -1.000
H 1.386 2.555 -1.326
S 0.780 -0.652 2.737
H -0.358 2.477 -1.137
H -0.655 1.259 3.120
C -0.152 -1.049 1.253
H -0.830 -0.664 -3.142
H -1.125 -1.439 1.560

## CS[C@@H]1CN[C@H]2CCCC[C@]21F, C9H16FNS

Harmonic vibrations (cm^-1): 19, 108, 127, 167, 169, 186, 205, 256, 281, 315, 340, 376, 436, 474, 517, 557, 626, 647, 712, 743, 784, 818, 850, 876, 907, 938, 963, 969, 980, 988, 1015, 1046, 1056, 1077, 1094, 1102, 1129, 1172, 1186, 1205, 1220, 1235, 1277, 1278, 1304, 1322, 1333, 1356, 1367, 1384, 1387, 1397, 1406, 1409, 1452, 1470, 1472, 1487, 1494, 1498, 1505, 1525, 2961, 2999, 3031, 3036, 3040, 3043, 3047, 3060, 3072, 3083, 3090, 3092, 3096, 3134, 3162, 3542
Zero-point energy: 643 kJ/mol
Entropy at 298.15 K (vibrations below 60 cm^-1 counted as 60): 442.9 J/(mol K)
Rotational constants (GHz): 1.516, 0.620, 0.528

28
CS[C@@H]1CN[C@H]2CCCC[C@]21F C9H16FNS
H -1.861 -0.971 1.964
C 0.145 -1.559 -1.887
H -0.198 -3.575 -1.185
H 2.421 2.565 -0.178
H -0.679 2.111 -0.364
N -1.474 -0.504 1.155
S 0.711 2.492 1.525
H -1.284 -0.010 -1.466
C 0.137 -2.287 0.507
C -0.070 -0.851 0.958
H -1.373 1.268 2.353
H 0.542 -0.651 1.849
C 0.316 0.196 -0.082
H 2.373 4.015 0.846
H -0.244 -1.754 -2.887
H -2.467 1.354 0.970
C -0.429 -2.553 -0.884
C -1.513 0.956 1.312
H 1.212 -2.485 0.504
H 1.169 3.811 -0.434
H 1.231 -1.672 -1.936
C -0.199 -0.135 -1.471
H 0.218 0.601 -2.162
H -1.516 -2.456 -0.861
C -0.336 1.484 0.459
F 1.704 0.286 -0.155
C 1.771 3.287 0.306
H -0.306 -2.962 1.243

## CO/C=C(/c1ccco1)C1CC1, C10H12O2

Harmonic vibrations (cm^-1): 43, 54, 74, 111, 118, 143, 175, 262, 307, 332, 380, 386, 446, 585, 604, 691, 736, 747, 796, 811, 826, 863, 872, 881, 898, 936, 954, 999, 1027, 1059, 1071, 1082, 1106, 1126, 1133, 1181, 1185, 1189, 1203, 1228, 1247, 1273, 1313, 1358, 1409, 1454, 1475, 1486, 1506, 1514, 1517, 1543, 1615, 1707, 3023, 3092, 3143, 3146, 3157, 3158, 3169, 3232, 3250, 3261, 3274, 3292
Zero-point energy: 522 kJ/mol
Entropy at 298.15 K (vibrations below 60 cm^-1 counted as 60): 451.9 J/(mol K)
Rotational constants (GHz): 1.395, 0.677, 0.470

24
CO/C=C(/c1ccco1)C1CC1 C10H12O2
C 2.594 1.523 -2.057
H -2.279 -3.902 1.056
H -1.787 -1.334 1.898
C 0.214 -0.025 0.141
H 1.962 1.580 -2.945
H -0.690 -4.201 -1.144
C -0.837 -3.373 -0.477
C -0.437 -1.322 0.194
H -2.231 1.138 0.552
C -1.353 -1.845 1.059
O -0.113 -2.252 -0.752
O 1.807 1.389 -0.885
H 3.286 0.685 -2.158
C -0.126 0.943 1.215
H -1.962 1.607 2.293
C -1.610 -3.183 0.618
C -1.537 1.471 1.309
H 1.332 -0.502 -1.596
H -0.080 3.130 1.573
H 0.369 0.768 2.162
C -0.420 2.376 0.880
C 1.111 0.229 -0.826
H -0.369 2.654 -0.160
H 3.155 2.445 -1.951

## CO/C=C(\c1ccco1)C1CC1, C10H12O2

Harmonic vibrations (cm^-1): 33, 61, 66, 118, 130, 149, 177, 234, 312, 354, 370, 406, 517, 586, 609, 671, 703, 744, 788, 822, 831, 850, 878, 880, 901, 930, 948, 1016, 1034, 1053, 1077, 1085, 1112, 1131, 1138, 1184, 1187, 1199, 1203, 1226, 1254, 1259, 1291, 1379, 1418, 1420, 1471, 1482, 1505, 1513, 1514, 1538, 1614, 1706, 3024, 3094, 3146, 3151, 3155, 3158, 3175, 3232, 3245, 3260, 3289, 3296
Zero-point energy: 522 kJ/mol
Entropy at 298.15 K (vibrations below 60 cm^-1 counted as 60): 450.5 J/(mol K)
Rotational constants (GHz): 1.064, 0.847, 0.488

24
CO/C=C(\c1ccco1)C1CC1 C10H12O2
H 3.474 2.270 0.838
C 0.362 -0.629 2.203
C -1.416 -1.957 2.365
C -0.383 -0.528 1.061
C -0.314 -1.561 3.047
H 2.325 3.159 -0.185
H -0.039 0.408 -2.967
H 1.274 -0.098 2.401
O 1.741 1.290 0.499
C 2.747 2.178 0.038
O -1.478 -1.343 1.156
C -1.334 0.046 -1.191
H -1.816 0.642 -3.271
C 0.745 1.083 -0.397
H -0.020 -1.891 4.027
C -1.051 0.193 -2.658
C -1.316 -1.169 -2.077
H -2.320 0.358 -0.871
H -0.471 -1.832 -1.971
H -2.218 -2.637 2.587
H 0.798 1.656 -1.314
H -2.257 -1.649 -2.297
C -0.267 0.229 -0.171
H 3.235 1.780 -0.853

## CCN1CSC[C@@H]2CCC[C@@]21NC[C@@H]1CNc2[nH]nnc21, C14H24N6S

Harmonic vibrations (cm^-1): 24, 28, 43, 54, 82, 86, 107, 156, 168, 196, 214, 222, 239, 273, 282, 300, 326, 332, 377, 389, 418, 422, 455, 468, 482, 506, 522, 590, 610, 638, 674, 690, 692, 702, 725, 735, 747, 766, 788, 812, 820, 845, 862, 869, 890, 901, 909, 953, 969, 977, 986, 1003, 1022, 1023, 1031, 1039, 1063, 1079, 1083, 1099, 1116, 1132, 1141, 1156, 1174, 1181, 1205, 1208, 1210, 1231, 1237, 1242, 1253, 1267, 1274, 1283, 1291, 1309, 1318, 1323, 1332, 1337, 1342, 1345, 1354, 1356, 1384, 1385, 1399, 1402, 1423, 1432, 1471, 1484, 1488, 1498, 1502, 1506, 1514, 1519, 1524, 1534, 1542, 1570, 1645, 2978, 3000, 3034, 3038, 3044, 3050, 3053, 3057, 3067, 3084, 3085, 3099, 3100, 3103, 3111, 3112, 3115, 3122, 3134, 3138, 3151, 3503, 3569, 3680
Zero-point energy: 1029 kJ/mol
Entropy at 298.15 K (vibrations below 60 cm^-1 counted as 60): 589.1 J/(mol K)
Rotational constants (GHz): 0.500, 0.199, 0.172

45
CCN1CSC[C@@H]2CCC[C@@]21NC[C@@H]1CNc2[nH]nnc21 C14H24N6S
C 1.053 -1.211 -0.028
H 1.448 3.478 -0.419
H 1.810 2.685 1.120
H -2.495 0.490 -0.657
H -1.804 -3.038 1.047
H -3.496 0.352 2.222
C -3.041 -1.398 0.329
C 0.100 1.889 0.071
H 1.129 -2.003 0.720
H -4.296 1.078 0.838
N -0.297 1.056 1.214
H -2.857 -1.870 -0.632
H 1.155 -2.620 -1.646
H 3.493 -2.796 -1.827
C -2.276 -2.146 1.451
N 1.500 1.096 -3.653
C -3.321 0.888 1.287
H -0.773 2.282 -0.463
N 0.822 0.138 -3.081
C 1.684 -0.634 -2.374
C 1.666 -1.710 -1.332
C -1.213 -1.165 1.973
H -1.161 1.222 3.102
H -0.451 -0.385 -1.125
H 0.470 3.835 0.992
C -0.990 1.827 2.216
S -2.603 2.501 1.672
H -0.391 2.683 2.512
C -1.028 -0.171 0.818
H -1.571 -0.661 2.867
C 2.940 -0.121 -2.485
C -2.484 0.033 0.334
H 3.491 1.606 -3.624
H -4.119 -1.396 0.498
C 3.198 -1.956 -1.195
H 1.643 -0.361 0.343
N -0.344 -0.884 -0.249
H -2.942 -2.465 2.252
H 4.788 -0.886 -2.078
H 3.484 -2.168 -0.167
N 3.888 -0.707 -1.658
H -0.275 -1.647 2.238
H 0.646 1.263 -0.627
C 1.006 3.040 0.475
N 2.814 0.955 -3.273

## CCN1CSC[C@@H]2CCC[C@]21NC[C@@H]1CNc2[nH]nnc21, C14H24N6S

Harmonic vibrations (cm^-1): 14, 32, 53, 64, 73, 101, 135, 150, 154, 167, 208, 223, 238, 266, 274, 295, 308, 334, 359, 393, 424, 430, 437, 474, 501, 515, 546, 563, 599, 618, 643, 674, 692, 695, 720, 733, 747, 751, 769, 812, 824, 845, 853, 879, 883, 897, 919, 968, 977, 982, 1003, 1007, 1022, 1025, 1034, 1039, 1048, 1092, 1105, 1113, 1125, 1131, 1144, 1163, 1164, 1182, 1199, 1209, 1214, 1228, 1236, 1248, 1255, 1265, 1273, 1279, 1310, 1314, 1323, 1328, 1334, 1337, 1342, 1350, 1356, 1363, 1388, 1398, 1402, 1402, 1424, 1431, 1459, 1471, 1500, 1501, 1504, 1507, 1515, 1521, 1524, 1528, 1551, 1569, 1647, 2956, 2975, 3036, 3042, 3046, 3048, 3056, 3060, 3068, 3069, 3084, 3092, 3098, 3102, 3109, 3111, 3111, 3119, 3122, 3128, 3161, 3523, 3568, 3679
Zero-point energy: 1029 kJ/mol
Entropy at 298.15 K (vibrations below 60 cm^-1 counted as 60): 590.3 J/(mol K)
Rotational constants (GHz): 0.530, 0.181, 0.165

45
CCN1CSC[C@@H]2CCC[C@]21NC[C@@H]1CNc2[nH]nnc21 C14H24N6S
H -1.013 -4.327 0.887
H 1.386 0.826 2.537
H 0.786 -3.296 -0.567
H -3.863 0.679 -1.086
N 0.150 -1.929 0.841
C -1.418 2.746 -0.674
H -1.292 4.519 -3.259
N -3.195 2.410 -2.127
H 0.191 -4.478 2.177
C 1.217 -0.873 -1.219
N -0.216 3.368 -0.597
C 2.672 0.732 -0.048
C 2.064 0.393 -1.437
H 2.833 0.228 -2.189
C 2.139 -0.358 0.890
H -1.985 -0.541 0.146
C 0.787 -0.745 0.251
C 0.054 -4.394 1.100
H 0.378 -0.961 -1.907
C -0.076 -1.724 2.257
N -0.088 4.150 -1.635
H 3.026 0.207 2.781
N -0.140 0.368 0.454
C -2.047 3.127 -1.819
H -1.300 0.131 -1.335
H 2.782 -1.237 0.794
S 1.427 -1.468 3.276
H 1.845 -1.753 -1.348
C -2.154 1.605 -0.041
H -2.343 1.741 1.023
H 2.355 1.724 0.282
H -0.701 -0.846 2.382
H -3.979 2.956 -2.451
H 0.319 1.243 0.233
H -0.580 -2.584 2.685
H 0.438 -5.309 0.652
H 3.761 0.740 -0.065
C -3.484 1.672 -0.852
C -1.405 0.293 -0.251
H 1.838 -3.232 0.849
H 1.445 1.218 -1.788
C 0.792 -3.201 0.517
H -4.237 2.211 -0.277
C 2.046 -0.023 2.364
N -1.213 3.993 -2.408